**Electron affinities of radicals, computed (gas phase, 298.15 K, ±0.6 kcal/mol)**

radical	anion	electron affinity (kcal/mol)
C1=C2CCOCC2=N[N]1	c1[n-]nc2c1CCOC2	67.6
[CH2]S(=O)(=O)C(N)Cc1ccc(C(F)(F)F)cc1	[CH2-]S(=O)(=O)C(N)Cc1ccc(C(F)(F)F)cc1	61.6
CS(=O)(=O)[C](N)Cc1ccc(C(F)(F)F)cc1	CS(=O)(=O)[C-](N)Cc1ccc(C(F)(F)F)cc1	39.7
C[CH]C(=O)C=CC[N+](=O)[O-]	C[CH-]C(=O)C=CC[N+](=O)[O-]	54.6
[CH2]C(=O)Oc1cccc(N(C)C)n1	[CH2-]C(=O)Oc1cccc(N(C)C)n1	50.3
COC1=C[N]C(SC)=N1	COc1c[n-]c(SC)n1	47.4
C=CC([CH]C(C)=O)OCC=Cc1ccc(F)cc1	C=CC([CH-]C(C)=O)OCC=Cc1ccc(F)cc1	54.4
[CH2]C(=O)CC(C=C)OCC=Cc1ccc(F)cc1	C=CC(CC([CH2-])=O)OCC=Cc1ccc(F)cc1	52.6
Cc1ccc([N]C(C(=O)O)S(C)=O)cc1	Cc1ccc([N-]C(C(=O)O)S(C)=O)cc1	63.2
Cc1ccc(N[C](C(=O)O)S(C)=O)cc1	Cc1ccc(N[C-](C(=O)O)S(C)=O)cc1	54.4
Cc1ccc(NC(C([O])=O)S(C)=O)cc1	Cc1ccc(NC(C(=O)[O-])S(C)=O)cc1	86.8
[CH2]S(=O)(=O)c1cc2ccc(O)cc2o1	[CH2-]S(=O)(=O)c1cc2ccc(O)cc2o1	57.0
CS(=O)(=O)c1cc2ccc([O])cc2o1	CS(=O)(=O)c1cc2ccc([O-])cc2o1	66.6
[CH2]C(=O)OCS(=O)(=O)NCC(C)C	[CH2-]C(=O)OCS(=O)(=O)NCC(C)C	62.0
CC(=O)O[CH]S(=O)(=O)NCC(C)C	CC(=O)O[CH-]S(=O)(=O)NCC(C)C	50.0
CC(=O)OCS(=O)(=O)[N]CC(C)C	CC(=O)OCS(=O)(=O)[N-]CC(C)C	75.6
O=C[CH]N=CCC(=O)O	O=C[CH-]N=CCC(=O)O	65.4
O=CCN=C[CH]C(=O)O	O=CCN=C[CH-]C(=O)O	66.9
[O]C(=O)CC=NCC=O	O=CCN=CCC(=O)[O-]	89.7